# Reaction thermochemistry (calculated, gas phase, 298.15 K, ±0.7 kcal/mol)

reaction	ΔH (kcal/mol)
CSc1ccnc(C(N)=O)c1 + chlorine (ClCl) → CSc1ccnc(C(N)=O)c1Cl + hydrogen chloride (Cl)	-18.4
CSc1ccnc(C(N)=O)c1 + nitric acid (O[N+](=O)[O-]) → CSc1cc(C(N)=O)ncc1[N+](=O)[O-] + water (O)	-19.9
NCc1cccc2ccc(Cl)cc12 + chlorine (ClCl) → NCc1cccc2c(Cl)cc(Cl)cc12 + hydrogen chloride (Cl)	-28.6
NCc1cccc2ccc(Cl)cc12 + nitric acid (O[N+](=O)[O-]) → NCc1cccc2cc([N+](=O)[O-])c(Cl)cc12 + water (O)	-23.6
C[Si](C)(C)C1CCCN1 + chlorine (ClCl) → C[Si](C)(C)C1NCCC1Cl + hydrogen chloride (Cl)	-32.6
C[Si](C)(C)C1CCCN1 + chlorine (ClCl) → C[Si](C)(CCl)C1CCCN1 + hydrogen chloride (Cl)	-26.3
COCCC(C)OC(=O)CCCl + methane (C) → chloroethane (CCCl) + COCCC(C)OC(C)=O	2.1
COCCC(C)OC(=O)CCCl + methane (C) → ethane (CC) + COCCCOC(=O)CCCl	6.9